**Bond dissociation enthalpies, calculated (isolated molecules, 298.15 K, ±0.5 kcal/mol)**

O=C(O)c1nnsn1:

bond,radicals formed,bond dissociation enthalpy (kcal/mol)
C-C,O=[C]O + [c]1nnsn1,102.9
C-O,O=[C]c1nnsn1 + [OH],109.3
O-H,[O]C(=O)c1nnsn1 + [H],110.7

O=C(O)c1noc2ccccc12:

bond,radicals formed,bond dissociation enthalpy (kcal/mol)
C-C,O=[C]O + [c]1noc2ccccc12,107.3
C-O,O=[C]c1noc2ccccc12 + [OH],110.0
O-H,[O]C(=O)c1noc2ccccc12 + [H],112.0
C-H,O=C(O)c1noc2c[c]ccc12 + [H],113.1
C-H,O=C(O)c1noc2cc[c]cc12 + [H],113.9
C-H,O=C(O)c1noc2ccc[c]c12 + [H],115.8
C-H,O=C(O)c1noc2[c]cccc12 + [H],115.9